**Electron affinities of radicals (calculated, isolated molecules, 298.15 K, machine-learned potential, ±2 kJ/mol)**

radical	anion	electron affinity (kJ/mol)
C=CCCc1cccc(C[NH])c1	C=CCCc1cccc(C[NH-])c1	100
C=Cc1cccc(C[CH]C(=O)OC)c1	C=Cc1cccc(C[CH-]C(=O)OC)c1	181
C=Cc1cccc(C[CH]C(C)=O)c1	C=Cc1cccc(C[CH-]C(C)=O)c1	192
[CH2]C(=O)CCc1cccc(C=C)c1	C=Cc1cccc(CCC([CH2-])=O)c1	204